Calculated geometry (isolated molecules, Å, at the energy minimum)

C#C[C@@H]1CCC(=O)[C@@H](N)C1, C8H11NO:

Rotational constants (GHz): 2.059, 1.092, 0.894

21
C#C[C@@H]1CCC(=O)[C@@H](N)C1
H 1.8793 0.6204 -0.4723
H -3.4948 1.9610 -0.6942
C 0.3912 -1.1696 0.9927
H -0.8566 -1.2702 -2.2096
H 0.9092 2.0400 -0.0890
C -1.4294 1.1089 -1.0825
N 1.4373 0.7792 2.1719
C 0.5038 0.3437 1.1547
H 2.3493 0.3830 1.9744
O 1.0361 -1.9374 1.6724
H -0.5152 -2.7131 -0.1574
H -0.4943 0.7080 1.4188
H -1.5570 -1.3136 0.1591
H 1.1701 0.3831 3.0645
H 0.2765 0.9567 -2.2562
C -0.5427 -1.6273 -0.1016
C 0.8754 0.9574 -0.1975
C -0.0943 0.5490 -1.3138
H 0.8364 -1.3353 -1.7332
C -2.5291 1.5556 -0.8692
C -0.1514 -0.9797 -1.4321

C#C[C@@H]1CCC(=O)[C@H](N)C1, C8H11NO:

Rotational constants (GHz): 2.492, 0.902, 0.711

21
C#C[C@@H]1CCC(=O)[C@H](N)C1
H 1.1933 0.8866 -1.1040
H 0.7326 1.5294 1.2575
C 0.0242 -1.7277 0.4308
N 0.7650 -0.7468 2.6145
H 1.0753 -1.6780 2.8634
C 0.1583 0.9307 -0.7482
C 0.7572 -0.6135 1.1735
H 1.7946 -0.6405 0.8193
C 0.1650 0.7377 0.7716
H -0.6252 -0.0526 -2.5079
O -0.4788 -2.6625 1.0128
C -0.3840 2.2413 -1.1037
H -1.2571 4.2640 -1.6386
H -1.6713 -0.1363 -1.1009
H -0.1877 -0.6889 2.9556
C -0.0469 -1.5606 -1.0685
C -0.6307 -0.1931 -1.4280
H -0.6359 -2.3751 -1.4837
H 0.9695 -1.6322 -1.4672
C -0.8535 3.3148 -1.3872
H -0.8637 0.8032 1.1388

C#C[C@@H]1CCC(=O)[C@@H](NC(C)=O)C1, C10H13NO2:

Rotational constants (GHz): 1.205, 0.581, 0.443

26
C#C[C@@H]1CCC(=O)[C@@H](NC(C)=O)C1
H -1.5982 -0.5461 0.9086
H -0.5392 2.1182 -3.8389
C 1.9143 -3.5769 0.3467
H -1.3571 -1.0099 -0.7812
C -1.7637 1.1049 -0.4612
C -1.1545 -0.2385 -0.0412
H 0.5362 2.6569 -0.1485
H -1.9003 1.9003 1.5255
C 0.6803 0.9703 1.1248
C 0.3670 -0.1368 0.1374
N 0.9518 -1.3635 0.6051
C -1.4293 2.1802 0.5810
O 1.3239 0.7625 2.1318
H 0.7968 0.1330 -0.8330
C 0.0837 2.3094 0.7837
H -2.8482 0.9888 -0.5046
C -1.3011 1.5056 -1.7933
H 0.3269 3.0121 1.5770
O 0.7631 -2.3978 -1.3899
H 1.4039 -1.3233 1.5043
H 2.0412 -3.5038 1.4243
C -0.8890 1.8388 -2.8762
H 2.8935 -3.6259 -0.1258
C 1.1607 -2.4082 -0.2366
H -1.8426 3.1409 0.2777
H 1.3801 -4.4910 0.1024